Geometry, computed (isolated molecules, Å, at the energy minimum)

30
C9H18S3
H 0.349 -2.232 0.667
H 1.552 -2.546 -3.410
H 1.185 -3.782 -2.179
C 1.943 -3.103 -2.560
S 2.534 -1.978 -1.284
C -1.288 -0.981 -0.009
C -0.059 -1.847 -0.271
H -1.699 -0.643 -0.963
H -0.343 -2.708 -0.877
H -0.120 2.083 3.041
C -0.957 0.259 0.819
S -0.574 -0.244 2.529
H -2.062 -1.557 0.499
H -0.567 3.875 0.061
S -0.335 1.916 -1.322
H -1.852 1.689 3.196
H -1.570 3.923 -1.398
C -1.227 3.294 -0.581
C 1.022 -1.032 -0.972
C 1.401 0.173 -0.117
H -0.697 1.150 4.426
H 0.512 1.845 0.885
C 0.195 1.058 0.198
H 2.801 -3.686 -2.886
C -0.837 1.331 3.363
H 2.167 0.767 -0.616
H -2.093 2.956 -0.015
H -1.846 0.890 0.887
H 0.651 -0.688 -1.943
H 1.815 -0.186 0.829

Structure: CS[C@H]1CC[C@@H](SC)[C@H](SC)C1

30
C9H18S3
S 0.160 1.534 -1.254
H 2.010 0.112 -0.834
H 1.797 2.873 -0.094
H 0.597 -1.018 -2.513
C -1.361 -1.612 0.278
H 1.233 -1.194 1.096
S 1.309 1.006 1.969
H 3.575 1.470 2.431
H 3.383 1.093 0.715
C 0.695 -0.272 0.843
H -3.545 0.441 0.819
H 3.387 -0.216 1.924
C 0.941 0.003 -0.646
H -0.884 -2.547 0.587
H -1.635 -0.527 -1.565
H -3.713 -0.125 -0.862
H -0.938 -0.701 2.186
C 0.407 -1.183 -1.453
S -3.110 -1.937 0.634
C 1.533 2.694 -1.133
C -1.083 -1.400 -1.206
H -1.444 -2.260 -1.771
H 2.393 2.329 -1.692
C -3.883 -0.373 0.183
H 1.191 3.622 -1.585
C -0.791 -0.479 1.129
H 0.958 -2.080 -1.153
H -4.950 -0.516 0.337
H -1.314 0.454 0.908
C 3.082 0.809 1.722

Structure: CS[C@H]1CC[C@@H](SC)[C@@H](SC)C1

18
C7H6F2N2O
N -0.479 2.331 1.520
C -1.773 -0.308 -0.603
C 0.809 -1.117 -0.585
H -0.414 3.853 2.585
C 0.477 0.019 0.131
O -1.127 3.406 2.125
H -2.814 -0.005 -0.629
H -2.357 1.908 0.802
C -0.852 0.443 0.125
C -0.192 -1.798 -1.279
H 2.435 -2.291 0.260
H 0.047 -2.684 -1.850
H 1.224 0.579 0.675
F 2.471 -2.328 -1.719
F 3.097 -0.600 -0.527
N -1.465 -1.406 -1.295
C 2.218 -1.633 -0.581
C -1.307 1.630 0.846

Structure: O/N=C/c1cncc(C(F)F)c1

11
C4H2F3NO
C -1.620 0.522 -0.816
F -2.593 1.167 -1.391
C -0.396 0.915 -0.408
F 1.608 0.259 1.822
N -0.727 -1.294 0.035
C 1.442 -0.553 0.750
C 0.114 -0.297 0.125
O -1.862 -0.762 -0.580
H 0.058 1.884 -0.470
H 1.548 -1.588 1.066
F 2.428 -0.253 -0.131

Structure: Fc1cc(C(F)F)no1

10
C4H3FO2
C -0.210 1.318 -0.292
H 0.277 0.352 1.518
H 1.528 0.283 0.305
C 0.447 0.249 0.446
O -0.842 -1.394 -0.792
O 0.627 -2.066 0.765
C -0.757 2.189 -0.903
F -1.340 3.121 -1.555
H 0.292 -2.921 0.468
C -0.022 -1.131 0.040

Structure: O=C(O)CC#CF

23
C7H12O2S2
S 1.530 -2.334 -0.683
S 0.260 0.764 -1.708
C 1.068 -2.067 1.031
O 2.600 -3.355 -0.686
H 0.654 -3.013 1.372
H 0.316 -1.281 1.096
C -1.657 1.252 0.197
C 2.401 -0.737 -0.917
H -1.244 2.555 -1.468
H 2.673 -0.719 -1.972
H -2.522 -0.156 -1.167
H 3.289 -0.779 -0.289
O 1.682 1.044 0.501
H -0.552 1.714 1.932
C -2.841 0.586 -0.433
H 0.000 2.575 -0.198
C 1.542 0.435 -0.533
C -1.424 1.234 1.512
H -3.457 1.316 -0.961
C -0.711 1.951 -0.734
H -3.457 0.090 0.313
H -2.104 0.733 2.188
H 1.954 -1.809 1.608

Structure: C=C(C)CSC(=O)C[S@](C)=O